Vibrations (computed, isolated molecules, harmonic)

CSCC(=O)/N=C/[Si](C)(C)C, C7H15NOSSi:

Harmonic vibrations (cm^-1): 14, 31, 55, 64, 88, 111, 132, 144, 154, 164, 170, 188, 192, 209, 246, 270, 288, 315, 443, 576, 620, 656, 681, 698, 708, 718, 740, 762, 783, 820, 850, 865, 872, 889, 906, 955, 986, 1018, 1123, 1237, 1270, 1290, 1292, 1298, 1364, 1364, 1452, 1455, 1458, 1460, 1466, 1470, 1473, 1476, 1491, 1652, 1753, 2977, 3029, 3030, 3035, 3047, 3078, 3111, 3113, 3117, 3118, 3119, 3126, 3140, 3150, 3150
Zero-point energy: 548 kJ/mol
Entropy at 298.15 K (vibrations below 60 cm^-1 counted as 60): 542.5 J/(mol K)
Rotational constants (GHz): 1.366, 0.389, 0.362

CSCC(=O)/N=C\[Si](C)(C)C, C7H15NOSSi:

Harmonic vibrations (cm^-1): 28, 43, 68, 107, 115, 122, 139, 159, 161, 167, 176, 196, 213, 222, 231, 270, 323, 400, 452, 586, 642, 660, 674, 691, 709, 714, 732, 766, 786, 800, 848, 869, 871, 883, 899, 937, 984, 1014, 1132, 1235, 1281, 1285, 1288, 1296, 1359, 1381, 1455, 1456, 1462, 1464, 1465, 1472, 1472, 1479, 1496, 1649, 1732, 3024, 3027, 3030, 3032, 3051, 3079, 3110, 3111, 3112, 3113, 3127, 3137, 3143, 3154, 3159
Zero-point energy: 550 kJ/mol
Entropy at 298.15 K (vibrations below 60 cm^-1 counted as 60): 526.8 J/(mol K)
Rotational constants (GHz): 1.324, 0.498, 0.464

CS[C@]1(O[C@@H]2CCNCN2)C[C@@H](C)C1, C10H20N2OS:

Harmonic vibrations (cm^-1): 34, 56, 74, 100, 122, 150, 169, 188, 229, 242, 248, 275, 283, 309, 354, 385, 431, 457, 482, 513, 533, 596, 642, 664, 739, 815, 829, 834, 846, 866, 906, 923, 930, 957, 964, 979, 988, 1008, 1032, 1048, 1056, 1091, 1102, 1118, 1145, 1157, 1162, 1175, 1193, 1204, 1227, 1241, 1251, 1271, 1285, 1296, 1326, 1343, 1356, 1365, 1379, 1384, 1398, 1417, 1427, 1466, 1474, 1478, 1487, 1493, 1498, 1498, 1503, 1504, 1505, 1515, 2927, 2959, 3028, 3030, 3044, 3047, 3050, 3062, 3078, 3094, 3102, 3104, 3105, 3106, 3119, 3131, 3139, 3149, 3486, 3507
Zero-point energy: 791 kJ/mol
Entropy at 298.15 K (vibrations below 60 cm^-1 counted as 60): 507.0 J/(mol K)
Rotational constants (GHz): 1.014, 0.378, 0.306